## Conformers (computed, gas phase, atoms numbered as in the SMILES, hydrogens last, ±0.4 kJ/mol)

### O[C@H]1C[C@@H]1[SiH3]

| conformer | shape | ΔE (kJ/mol) |
| --- | --- | --- |
| 1 | H6-O1-C2-C3 -148° | 0.0 |
| 2 | H6-O1-C2-C3 79° | 0.8 |
| 3 | H6-O1-C2-C3 -35° | 7.8 |

### O[C@H]1C[C@H]1c1cccs1

| conformer | shape | ΔE (kJ/mol) |
| --- | --- | --- |
| 1 | H10-O1-C2-C3 -125°; C3-C4-C5-C6 -31° | 0.0 |
| 2 | H10-O1-C2-C3 71°; C3-C4-C5-C6 -33° | 6.7 |

### O[C@H]1C[C@@H]1c1cccs1

| conformer | shape | ΔE (kJ/mol) |
| --- | --- | --- |
| 1 | H10-O1-C2-C3 -149°; C3-C4-C5-C6 12° | 0.0 |
| 2 | H10-O1-C2-C3 75°; C3-C4-C5-C6 -127° | 2.6 |

### hydroxymethylcyclopropane (OCC1CC1)

| conformer | shape | ΔE (kJ/mol) |
| --- | --- | --- |
| 1 | H6-O1-C2-C3 -50°; O1-C2-C3-C4 83° | 0.0 |
| 2 | H6-O1-C2-C3 58°; O1-C2-C3-C4 77° | 4.4 |
| 3 | H6-O1-C2-C3 -176°; O1-C2-C3-C4 -153° | 4.5 |
| 4 | H6-O1-C2-C3 75°; O1-C2-C3-C4 -35° | 5.9 |